## Geometry, calculated (gas phase, Å, at the energy minimum)

### C#CCC=C=CC[N+](=O)[O-], C7H7NO2

17
C#CCC=C=CC[N+](=O)[O-]
C 3.452 1.131 1.531
C 2.272 0.972 1.711
C 0.833 0.797 1.904
C 0.043 1.387 0.760
C -0.804 0.692 0.050
C -1.635 -0.016 -0.672
C -1.186 -0.744 -1.902
N -1.347 -2.220 -1.682
O -0.338 -2.884 -1.521
O -2.492 -2.646 -1.658
H 4.495 1.261 1.379
H 0.599 -0.262 2.002
H 0.538 1.284 2.835
H 0.201 2.434 0.532
H -2.678 -0.104 -0.395
H -1.814 -0.511 -2.758
H -0.138 -0.573 -2.116

Rotational constants (GHz): 2.698, 0.538, 0.482

### C[C@@H]([C@@H]1NCCC[C@H]1C(N)=O)[C@H]1OCO[C@@H]2CCCCS[C@H]12, C16H28N2O3S

50
C[C@@H]([C@@H]1NCCC[C@H]1C(N)=O)[C@H]1OCO[C@@H]2CCCCS[C@H]12
C -1.510 1.713 -0.980
C -0.465 1.002 -0.124
C -0.730 1.151 1.384
N -2.146 0.978 1.689
C -2.401 0.952 3.122
C -2.028 2.296 3.723
C -0.570 2.612 3.423
C -0.284 2.517 1.921
C 1.203 2.696 1.687
N 1.563 3.800 0.981
O 2.027 1.907 2.115
C -0.283 -0.466 -0.485
O -1.511 -1.166 -0.252
C -1.301 -2.558 -0.217
O -0.244 -2.951 -1.047
C -0.239 -2.208 -2.265
C 0.637 -2.948 -3.269
C 1.920 -3.573 -2.715
C 3.097 -2.635 -2.484
C 2.815 -1.480 -1.535
S 1.801 -0.180 -2.282
C 0.117 -0.737 -1.941
H -1.161 1.829 -2.006
H -2.452 1.170 -0.991
H -1.714 2.708 -0.587
H 0.513 1.449 -0.323
H -0.110 0.406 1.909
H -2.456 0.114 1.263
H -1.823 0.163 3.630
H -3.459 0.742 3.280
H -2.196 2.286 4.800
H -2.674 3.064 3.291
H -0.302 3.604 3.791
H 0.079 1.893 3.929
H -0.847 3.295 1.398
H 0.880 4.407 0.573
H 2.536 3.939 0.776
H 0.489 -0.878 0.175
H -1.029 -2.890 0.788
H -2.245 -3.011 -0.534
H -1.263 -2.199 -2.657
H 0.863 -2.270 -4.095
H 0.028 -3.757 -3.675
H 2.240 -4.341 -3.421
H 1.679 -4.089 -1.785
H 3.437 -2.223 -3.437
H 3.926 -3.220 -2.076
H 3.741 -0.980 -1.254
H 2.339 -1.824 -0.615
H -0.486 -0.106 -2.596

Rotational constants (GHz): 0.462, 0.167, 0.141

### COC(=O)c1cc(F)cc(B(O)OC#N)c1, C9H7BFNO4

23
COC(=O)c1cc(F)cc(B(O)OC#N)c1
C 1.289 3.665 -1.361
O 0.824 2.386 -0.912
C 1.620 1.796 -0.011
O 2.645 2.283 0.397
C 1.096 0.474 0.429
C 1.856 -0.239 1.354
C 1.390 -1.467 1.782
F 2.117 -2.158 2.671
C 0.202 -2.007 1.327
C -0.561 -1.290 0.398
B -1.894 -1.883 -0.111
O -2.354 -3.071 0.310
O -2.617 -1.107 -1.052
C -3.735 -1.582 -1.484
N -4.737 -2.035 -1.853
C -0.104 -0.046 -0.047
H 1.353 4.355 -0.524
H 0.555 4.002 -2.083
H 2.268 3.568 -1.821
H 2.786 0.165 1.724
H -0.123 -2.971 1.692
H -3.195 -3.357 -0.062
H -0.680 0.521 -0.763

Rotational constants (GHz): 0.649, 0.323, 0.216

### COc1cccc(C(=O)NCS)c1, C9H11NO2S

24
COc1cccc(C(=O)NCS)c1
C -1.954 1.557 -2.867
O -2.086 0.154 -2.720
C -1.332 -0.434 -1.759
C -1.461 -1.822 -1.652
C -0.725 -2.513 -0.706
C 0.140 -1.836 0.152
C 0.259 -0.455 0.048
C 1.164 0.351 0.922
O 1.537 1.472 0.615
N 1.563 -0.241 2.087
C 2.325 0.530 3.031
S 1.365 1.765 3.965
C -0.469 0.251 -0.914
H -2.255 2.077 -1.956
H -2.615 1.835 -3.680
H -0.928 1.831 -3.118
H -2.136 -2.333 -2.323
H -0.818 -3.587 -0.639
H 0.736 -2.394 0.860
H 0.992 -0.986 2.445
H 2.756 -0.137 3.772
H 3.119 1.040 2.498
H 1.153 2.557 2.908
H -0.329 1.319 -0.968

Rotational constants (GHz): 1.398, 0.332, 0.286

### NC[C@@H](CCl)Cc1ccc([N+](=O)[O-])cc1, C10H13ClN2O2

28
NC[C@@H](CCl)Cc1ccc([N+](=O)[O-])cc1
N 0.098 -4.137 0.655
C 0.907 -3.082 0.049
C 0.194 -1.735 0.109
C -0.302 -1.404 1.504
Cl 1.037 -1.322 2.699
C 1.097 -0.642 -0.474
C 0.429 0.702 -0.532
C 0.698 1.676 0.430
C 0.052 2.905 0.405
C -0.872 3.144 -0.598
N -1.562 4.439 -0.635
O -2.396 4.612 -1.511
O -1.259 5.267 0.212
C -1.167 2.202 -1.572
C -0.508 0.982 -1.530
H 0.423 -5.043 0.348
H 0.210 -4.124 1.661
H 1.065 -3.334 -1.000
H 1.895 -2.978 0.510
H -0.714 -1.810 -0.500
H -0.986 -2.167 1.861
H -0.795 -0.437 1.534
H 2.004 -0.575 0.127
H 1.396 -0.945 -1.479
H 1.417 1.466 1.211
H 0.251 3.668 1.142
H -1.890 2.434 -2.337
H -0.721 0.239 -2.287

Rotational constants (GHz): 1.250, 0.228, 0.206

### COCN(C)C(=O)CCc1ccccc1, C12H17NO2

32
COCN(C)C(=O)CCc1ccccc1
C -0.124 1.646 -1.746
O -0.131 0.830 -2.906
C 0.799 -0.218 -2.829
N 0.451 -1.178 -1.805
C -0.834 -1.839 -1.966
C 1.171 -1.199 -0.642
O 2.215 -0.580 -0.510
C 0.633 -2.040 0.503
C 0.898 -1.340 1.838
C 0.167 -0.026 1.921
C -1.222 0.005 2.059
C -1.910 1.212 2.084
C -1.214 2.412 1.974
C 0.169 2.393 1.839
C 0.853 1.182 1.809
H -0.466 1.099 -0.864
H -0.803 2.471 -1.938
H 0.879 2.030 -1.546
H 1.800 0.147 -2.605
H 0.773 -0.704 -3.802
H -0.781 -2.878 -1.655
H -1.631 -1.336 -1.417
H -1.090 -1.811 -3.022
H -0.431 -2.233 0.398
H 1.147 -3.004 0.473
H 0.574 -1.998 2.646
H 1.967 -1.174 1.945
H -1.770 -0.925 2.153
H -2.986 1.217 2.194
H -1.747 3.353 1.995
H 0.717 3.321 1.749
H 1.926 1.165 1.674

Rotational constants (GHz): 0.848, 0.483, 0.403